Isomers (computed, isolated molecules, 298.15 K)

C19H33ClN2S (±0.014 eV):

{"isomer": "C[C@H]([C@H]1C[C@@H]2NCC[C@]23CCCS[C@@H]13)[C@]1(Cl)CCC[C@H](CN)C1", "enthalpy_above_the_lowest_of_these_ev": 1.569}
{"isomer": "C[C@H]([C@H]1C[C@@H]2NCC[C@]23CCCS[C@H]13)[C@@]1(Cl)CCC[C@H](CN)C1", "enthalpy_above_the_lowest_of_these_ev": 0.670}
{"isomer": "C[C@H]([C@H]1C[C@H]2NCC[C@@]23CCCS[C@@H]13)[C@]1(Cl)CCC[C@H](CN)C1", "enthalpy_above_the_lowest_of_these_ev": 0.624}
{"isomer": "C[C@H]([C@H]1C[C@@H]2NCC[C@@]23CCCS[C@H]13)[C@@]1(Cl)CCC[C@@H](CN)C1", "enthalpy_above_the_lowest_of_these_ev": 0.000}

C11H13BrN2S (±0.03 eV):

{"isomer": "Br[C@H]1SCC[C@H]1C/N=N/c1ccccc1", "enthalpy_above_the_lowest_of_these_ev": 1.458}
{"isomer": "CCCc1cc(CN)cc2sc(Br)nc12", "enthalpy_above_the_lowest_of_these_ev": 0.000}

C10H17NO2 (±0.01 eV):

{"isomer": "OCC/C=C/[C@H]1OCN[C@@H]2CC[C@H]21", "enthalpy_above_the_lowest_of_these_ev": 0.405}
{"isomer": "OCC/C=C\\[C@H]1OCN[C@H]2CC[C@H]12", "enthalpy_above_the_lowest_of_these_ev": 0.271}
{"isomer": "OCC/C=C/[C@H]1OCN[C@H]2CC[C@@H]12", "enthalpy_above_the_lowest_of_these_ev": 0.009}
{"isomer": "OCC/C=C/[C@H]1OCN[C@@H]2CC[C@@H]21", "enthalpy_above_the_lowest_of_these_ev": 0.000}